# Tautomers (computed, isolated molecules, 298.15 K, ±0.02 eV)

tautomer A,tautomer B,ΔH (A to B) (eV),ΔG (A to B) (eV)
CP(C)C(O)(O)C[N+](=O)[O-],CP(C)C(O)(O)C=[N+]([O-])O,0.564,0.557
CP(C)CC(O)(O)CC(=O)O,CP(C)CC(O)(O)C=C(O)O,0.960,0.958
CSCC(O)(O)C(N)=O,CSCC(O)(O)C(=N)O,0.560,0.574
CSCC(O)(O)NC(C)=O,C=C(O)NC(O)(O)CSC,1.080,1.123
CSCC(O)(O)NC(C)=O,CSCC(O)(O)N=C(C)O,0.486,0.503